Isomers of C13H15NO (computed, isolated molecules, 298.15 K, ±0.03 eV):

| isomer | relative enthalpy (eV) |
| --- | --- |
| Nc1ccc(C2=CCC[C@@H]2[C@@H]2CO2)cc1 | 2.136 |
| Nc1ccc(/C=C/C(=O)CC2CC2)cc1 | 1.921 |
| C=C[C@@H](NC(=O)c1ccccc1)C1CC1 | 1.763 |
| CC(=O)c1cccc2cc(C(C)C)[nH]c12 | 0.000 |